Bond strengths (calculated, isolated molecules, 298.15 K, some bonds left out, ±0.5 kcal/mol)

**CS(=O)(=O)N1CCN(N)CC1**

bond  radicals formed                                  bond dissociation enthalpy (kcal/mol)
C-S   [CH3] (methyl radical) + NN1CCN([S](=O)=O)CC1    73.8
N-S   C[S](=O)=O + NN1CC[N]CC1                         72.8
N-N   CS(=O)(=O)N1CC[N]CC1 + [NH2] (amino radical)     65.2
C-H   [CH2]S(=O)(=O)N1CCN(N)CC1 + [H] (hydrogen atom)  103.5
C-H   CS(=O)(=O)N1[CH]CN(N)CC1 + [H] (hydrogen atom)   95.7
C-H   CS(=O)(=O)N1C[CH]N(N)CC1 + [H] (hydrogen atom)   94.4
N-H   CS(=O)(=O)N1CCN([NH])CC1 + [H] (hydrogen atom)   82.5

**CS(=O)(=O)N1CCN(O)CC1**

bond  radicals formed                                  bond dissociation enthalpy (kcal/mol)
C-S   [CH3] (methyl radical) + O=[S](=O)N1CCN(O)CC1    73.8
N-S   C[S](=O)=O + ON1CC[N]CC1                         71.9
N-O   CS(=O)(=O)N1CC[N]CC1 + [OH] (hydroxyl radical)   63.8
C-H   [CH2]S(=O)(=O)N1CCN(O)CC1 + [H] (hydrogen atom)  103.5
C-H   CS(=O)(=O)N1[CH]CN(O)CC1 + [H] (hydrogen atom)   96.0
C-H   CS(=O)(=O)N1C[CH]N(O)CC1 + [H] (hydrogen atom)   97.0
O-H   CS(=O)(=O)N1CCN([O])CC1 + [H] (hydrogen atom)    75.6

**CS(=O)(=O)N1CCN(S(C)(=O)=O)CC1**

bond  radicals formed                                           bond dissociation enthalpy (kcal/mol)
C-S   [CH3] (methyl radical) + CS(=O)(=O)N1CCN([S](=O)=O)CC1    74.5
N-S   C[S](=O)=O + CS(=O)(=O)N1CC[N]CC1                         72.8
C-H   [CH2]S(=O)(=O)N1CCN(S(C)(=O)=O)CC1 + [H] (hydrogen atom)  103.6
C-H   CS(=O)(=O)N1[CH]CN(S(C)(=O)=O)CC1 + [H] (hydrogen atom)   96.1

**CS(=O)(=O)N1CCN(S)CC1**

bond  radicals formed                                  bond dissociation enthalpy (kcal/mol)
C-S   [CH3] (methyl radical) + O=[S](=O)N1CCN(S)CC1    74.0
N-S   C[S](=O)=O + SN1CC[N]CC1                         72.6
N-S   CS(=O)(=O)N1CC[N]CC1 + [SH] (sulfanyl radical)   63.7
C-H   [CH2]S(=O)(=O)N1CCN(S)CC1 + [H] (hydrogen atom)  103.6
C-H   CS(=O)(=O)N1[CH]CN(S)CC1 + [H] (hydrogen atom)   95.6
C-H   CS(=O)(=O)N1C[CH]N(S)CC1 + [H] (hydrogen atom)   96.3
S-H   CS(=O)(=O)N1CCN([S])CC1 + [H] (hydrogen atom)    71.2

**CS(=O)(=O)N1CCN(c2ccccc2)CC1**

bond  radicals formed                                         bond dissociation enthalpy (kcal/mol)
C-S   [CH3] (methyl radical) + O=[S](=O)N1CCN(c2ccccc2)CC1    73.9
N-S   C[S](=O)=O + c1ccc(N2CC[N]CC2)cc1                       72.8
C-N   CS(=O)(=O)N1CC[N]CC1 + [c]1ccccc1 (phenyl radical)      96.5
C-H   [CH2]S(=O)(=O)N1CCN(c2ccccc2)CC1 + [H] (hydrogen atom)  103.6
C-H   CS(=O)(=O)N1[CH]CN(c2ccccc2)CC1 + [H] (hydrogen atom)   95.6
C-H   CS(=O)(=O)N1C[CH]N(c2ccccc2)CC1 + [H] (hydrogen atom)   94.2
C-H   CS(=O)(=O)N1CCN(c2[c]cccc2)CC1 + [H] (hydrogen atom)    111.6
C-H   CS(=O)(=O)N1CCN(c2c[c]ccc2)CC1 + [H] (hydrogen atom)    112.4
C-H   CS(=O)(=O)N1CCN(c2cc[c]cc2)CC1 + [H] (hydrogen atom)    113.6

**CS(=O)(=O)N1CCNCC1**

bond  radicals formed                               bond dissociation enthalpy (kcal/mol)
C-S   [CH3] (methyl radical) + O=[S](=O)N1CCNCC1    73.7
N-S   C[S](=O)=O + C1CNCC[N]1                       72.2
C-H   [CH2]S(=O)(=O)N1CCNCC1 + [H] (hydrogen atom)  103.5
C-H   CS(=O)(=O)N1C[CH]NCC1 + [H] (hydrogen atom)   93.6
N-H   CS(=O)(=O)N1CC[N]CC1 + [H] (hydrogen atom)    96.5

**CSN1CCN(C(F)(F)F)CC1**

bond  radicals formed                                 bond dissociation enthalpy (kcal/mol)
C-S   [CH3] (methyl radical) + FC(F)(F)N1CCN([S])CC1  59.0
N-S   C[S] + FC(F)(F)N1CC[N]CC1                       62.9
C-N   CSN1CC[N]CC1 + F[C](F)F                         97.5
C-F   CSN1CCN([C](F)F)CC1 + [F] (fluorine atom)       125.2
C-H   [CH2]SN1CCN(C(F)(F)F)CC1 + [H] (hydrogen atom)  94.3
C-H   CSN1[CH]CN(C(F)(F)F)CC1 + [H] (hydrogen atom)   94.1
C-H   CSN1C[CH]N(C(F)(F)F)CC1 + [H] (hydrogen atom)   97.5

**CSN1CCN(C(N)=O)CC1**

bond  radicals formed                               bond dissociation enthalpy (kcal/mol)
C-S   [CH3] (methyl radical) + NC(=O)N1CCN([S])CC1  58.4
N-S   C[S] + NC(=O)N1CC[N]CC1                       61.8
C-N   CSN1CC[N]CC1 + N[C]=O                         89.6
C-N   CSN1CCN([C]=O)CC1 + [NH2] (amino radical)     94.7
C-H   [CH2]SN1CCN(C(N)=O)CC1 + [H] (hydrogen atom)  94.6
C-H   CSN1[CH]CN(C(N)=O)CC1 + [H] (hydrogen atom)   94.4
C-H   CSN1C[CH]N(C(N)=O)CC1 + [H] (hydrogen atom)   95.5
N-H   CSN1CCN(C([NH])=O)CC1 + [H] (hydrogen atom)   106.6